## Isomers, computed (gas phase, 298.15 K)

### C6H13NOSi (±0.018 eV)

isomer,ΔH relative to the lowest isomer listed (eV)
C=C(CN)CO/C=C/[SiH3],0.000
C=C([SiH3])CO/C=C/CN,0.192

### C14H24F2N6S (±0.014 eV)

isomer,ΔH relative to the lowest isomer listed (eV)
CN[C@@H]([C@H](N)c1cc(N)[nH]n1)[C@@]12CSC[C@@H]1CCN(C(F)F)C2,0.000
CN[C@@H]([C@@H](N)c1cc(N)[nH]n1)[C@@]12CSC[C@@H]1CCN(C(F)F)C2,0.057
CN[C@@H]([C@@H](N)c1cc(N)[nH]n1)[C@@]12CSC[C@H]1CCN(C(F)F)C2,0.231
CN[C@@H]([C@@H](N)c1cc(N)[nH]n1)[C@]12CSC[C@@H]1CCN(C(F)F)C2,0.303

### C8H10O4 (±0.01 eV)

isomer,ΔH relative to the lowest isomer listed (eV)
O=C(O)C(=O)/C=C/[C@@H](O)C1CC1,0.000
O=C(O)C(=O)/C=C\[C@@H](O)C1CC1,0.092

### C10H13O3P (±0.03 eV)

isomer,ΔH relative to the lowest isomer listed (eV)
O=P(O)(O)/C=C\CCc1ccccc1,0.000
O=P(O)(O)C/C=C/Cc1ccccc1,0.012
CP(C)(=O)c1cccc(CC(=O)O)c1,0.803
COC(=O)c1cccc(P(C)(C)=O)c1,1.160
CC(=O)Oc1cccc(P(C)(C)=O)c1,1.186
COC(=O)c1ccc(P(C)(C)=O)cc1,1.188
COc1ccc(C[P@@H]CC(=O)O)cc1,2.891
COc1ccc([P@@H]COC(C)=O)cc1,3.398
CP(C)CC(=O)/C=C(\O)c1ccco1,3.439
CP(C)CC(=O)C(=O)Cc1ccco1,3.804

### C12H11F3O2 (±0.012 eV)

isomer,ΔH relative to the lowest isomer listed (eV)
O=C[C@@H](C[C@@H]1CO1)c1ccc(C(F)(F)F)cc1,0.000
O=C[C@@H](C[C@H]1CO1)c1ccc(C(F)(F)F)cc1,0.011

### C14H11FN2O (±0.012 eV)

isomer,ΔH relative to the lowest isomer listed (eV)
O=C(Cc1ccc(F)cc1)/N=C/c1ccncc1,0.000
O=C(Cc1ccc(F)cc1)/N=C\c1ccncc1,0.036